# Proton affinities of Sc1cscc1S (calculated, gas phase, 298.15 K, ±0.4 kcal/mol)

ion formed: atom | proton affinity (kcal/mol)
Sc1cscc1[SH2+]: S | 189.0